One bond to hydrogen stretched or pressed: computed positions (nm) and forces (kJ/mol/nm, ±9); atoms in the order of the SMILES, hydrogens last

molecule                     bond     relaxed length (nm)  length (nm)  force on H, away from its neighbour (kJ/mol/nm)  energy above the relaxed shape (kJ/mol)
COc1ccc(CSSCCl)cc1           C1–H16   0.1084               0.1301       -3939                                            52.3
CC(=O)O/C=C/C(=O)OCc1cccs1   C1–H18   0.1089               0.1415       -4413                                            97.1
CO/C=C(\C)CC(C)=O            C1–H11   0.1091               0.1005       3496                                             13.9
CC(=O)C[C@H]1C[C@@H]1/C=C/N  N10–H22  0.1007               0.1310       -5307                                            109.9

COc1ccc(CSSCCl)cc1

atom x y z Fx Fy Fz
C1 0.3707 0.0319 0.0420 3001 -1588 30
O2 0.2780 -0.0724 0.0651 272 24 -16
C3 0.1469 -0.0379 0.0712 -46 63 -15
C4 0.0986 0.0914 0.0545 -12 -16 7
C5 -0.0389 0.1148 0.0627 0 -15 -4
C6 -0.1285 0.0116 0.0870 15 -7 -1
C7 -0.2757 0.0365 0.0859 -10 3 12
S8 -0.3575 -0.0252 -0.0660 -4 7 -5
S9 -0.2641 0.0792 -0.2126 1 -5 5
C10 -0.1219 -0.0234 -0.2533 -32 0 -30
Cl11 -0.1637 -0.1773 -0.3324 3 2 4
C12 -0.0778 -0.1179 0.1039 -27 24 -17
C13 0.0577 -0.1428 0.0962 27 -13 11
H14 0.3532 0.0797 -0.0546 151 -98 -26
H15 0.3660 0.1070 0.1210 159 -92 27
H16 0.4883 -0.0238 0.0420 -3551 1705 -5
H17 0.1652 0.1740 0.0352 5 11 2
H18 -0.0761 0.2153 0.0483 -1 5 2
H19 -0.3268 -0.0180 0.1655 5 0 -2
H20 -0.2984 0.1424 0.0965 5 -3 -4
H21 -0.0627 0.0349 -0.3234 11 2 2
H22 -0.0643 -0.0468 -0.1646 15 -5 21
H23 -0.1462 -0.2000 0.1211 9 4 1
H24 0.0974 -0.2424 0.1089 2 -6 -1

CC(=O)O/C=C/C(=O)OCc1cccs1

atom x y z Fx Fy Fz
C1 0.2163 -0.2115 -0.4834 1511 2858 -1502
C2 0.2227 -0.1960 -0.3349 118 346 -136
O3 0.2836 -0.2646 -0.2582 -12 -60 -47
O4 0.1471 -0.0879 -0.2962 -19 -28 35
C5 0.1433 -0.0599 -0.1626 -4 -12 -8
C6 0.0695 0.0420 -0.1188 -17 11 -19
C7 0.0662 0.0697 0.0255 -16 24 -6
O8 0.1267 0.0088 0.1105 19 -13 19
O9 -0.0149 0.1738 0.0519 10 -9 -16
C10 -0.0270 0.2074 0.1917 3 -10 6
C11 -0.1304 0.1255 0.2608 9 -4 -4
C12 -0.2564 0.1666 0.2951 -21 6 4
C13 -0.3319 0.0657 0.3604 -11 -14 10
C14 -0.2611 -0.0504 0.3740 -2 39 -13
S15 -0.1038 -0.0377 0.3084 6 -8 -1
H16 0.1125 -0.2156 -0.5157 103 239 -130
H17 0.2689 -0.3017 -0.5124 158 173 -127
H18 0.2759 -0.0987 -0.5446 -1855 -3513 1921
H19 0.2018 -0.1236 -0.0981 1 -7 1
H20 0.0113 0.1037 -0.1855 7 -3 7
H21 0.0707 0.1974 0.2384 -7 2 -2
H22 -0.0579 0.3115 0.1922 3 -2 0
H23 -0.2930 0.2660 0.2741 3 -4 1
H24 -0.4333 0.0783 0.3951 16 1 -6
H25 -0.2936 -0.1429 0.4186 -3 -14 11

CO/C=C(\C)CC(C)=O

atom x y z Fx Fy Fz
C1 0.0022 -0.3401 -0.0210 740 805 -3128
O2 -0.0517 -0.2126 -0.0509 -20 69 -33
C3 0.0009 -0.1124 0.0248 -42 27 -10
C4 -0.0572 0.0073 0.0357 31 -21 4
C5 -0.1870 0.0409 -0.0309 0 9 -15
C6 0.0100 0.1162 0.1148 -17 -9 24
C7 0.0504 0.2325 0.0256 -32 69 2
C8 0.1585 0.2055 -0.0757 -10 18 -23
O9 -0.0033 0.3407 0.0350 27 -50 -4
H10 -0.0431 -0.4103 -0.0903 36 21 -55
H11 -0.0196 -0.3674 0.0732 -776 -913 3284
H12 0.1105 -0.3407 -0.0347 24 4 -68
H13 0.0950 -0.1351 0.0740 21 -2 12
H14 -0.2587 0.0781 0.0424 -9 3 10
H15 -0.2292 -0.0460 -0.0806 2 1 -1
H16 -0.1738 0.1202 -0.1047 0 -10 2
H17 -0.0576 0.1560 0.1906 16 -3 -8
H18 0.0992 0.0768 0.1640 -4 2 -12
H19 0.1303 0.1210 -0.1385 2 3 -5
H20 0.2507 0.1777 -0.0245 16 -6 9
H21 0.1753 0.2939 -0.1365 -6 -18 17

CC(=O)C[C@H]1C[C@@H]1/C=C/N

atom x y z Fx Fy Fz
C1 0.0640 0.3154 -0.1553 16 3 0
C2 0.0579 0.1948 -0.0651 -55 30 -13
O3 0.1578 0.1355 -0.0310 54 -34 19
C4 -0.0801 0.1532 -0.0180 -4 1 9
C5 -0.0793 0.0252 0.0599 -15 16 -32
C6 -0.2045 -0.0569 0.0727 5 -12 3
C7 -0.0895 -0.1058 -0.0125 -3 14 3
C8 -0.0074 -0.2218 0.0294 -56 89 4
C9 0.1178 -0.2088 0.0744 -167 -425 -191
N10 0.1976 -0.3122 0.1232 -1587 -4304 -913
H11 0.0077 0.2963 -0.2467 -1 -1 -1
H12 0.0177 0.4010 -0.1062 -5 -1 -6
H13 0.1673 0.3383 -0.1797 -10 -1 3
H14 -0.1204 0.2360 0.0413 5 -12 -6
H15 -0.1454 0.1453 -0.1055 2 2 4
H16 -0.0142 0.0254 0.1460 13 -2 22
H17 -0.2935 -0.0221 0.0222 -9 7 -2
H18 -0.2214 -0.1075 0.1665 1 1 -2
H19 -0.1072 -0.0971 -0.1193 1 -5 22
H20 -0.0520 -0.3206 0.0216 53 -3 -26
H21 0.1629 -0.1105 0.0799 85 13 25
H22 0.1595 -0.4319 0.0861 1617 4894 1287
H23 0.2961 -0.2989 0.1074 58 -271 -211